## Calculated isomers of C6H12N2O2 (isolated molecules, 298.15 K, ±0.2 kcal/mol)

{"isomer": "OCO/N=C/[C@@H]1CCCN1", "relative_enthalpy_kcal_per_mol": 0.0}
{"isomer": "OCO/N=C\\[C@@H]1CCCN1", "relative_enthalpy_kcal_per_mol": 0.4}